**Conformers, computed (isolated molecules, atoms numbered as in the SMILES, hydrogens last, ±0.1 kcal/mol)**

**CS(=O)(=O)[C@@H]1CCC(=O)[C@@H](F)C1**

conformer	shape	relative energy (kcal/mol)
1	C1-S2-C5-C6 -172°	0.00
2	C1-S2-C5-C6 63°	0.71
3	C1-S2-C5-C6 -176°	3.44
4	C1-S2-C5-C6 -168°	3.96
5	C1-S2-C5-C6 57°	5.37

**CN(C)/C=C/C=N/c1ccncc1**

conformer	shape	relative energy (kcal/mol)
1	C1-N2-C4-C5 -7°; C4-C5-C6-N7 -179°; C6-N7-C8-C9 46°	0.00
2	C1-N2-C4-C5 -6°; C4-C5-C6-N7 0°; C6-N7-C8-C9 138°	1.62